Bond lengths and angles of CO[C@@]1(C#N)c2n[nH]nc2O[C@H]1O (calculated, isolated molecules, atoms numbered as in the SMILES, hydrogens last):

| bond | length (Å) |
| --- | --- |
| C1-O2 | 1.426 |
| O2-C3 | 1.405 |
| C3-C4 | 1.473 |
| C4#N5 | 1.156 |
| C3-C6 | 1.489 |
| C6:N7 | 1.329 |
| N7:N8 | 1.327 |
| N8:N9 | 1.348 |
| N9:C10 | 1.319 |
| C10-O11 | 1.339 |
| O11-C12 | 1.470 |
| C12-O13 | 1.352 |
| C12-C3 | 1.589 |
| C10:C6 | 1.383 |

| angle | value (degrees) |
| --- | --- |
| C1-O2-C3 | 113.9 |
| O2-C3-C4 | 111.1 |
| O2-C3-C6 | 113.7 |
| O2-C3-C12 | 106.0 |
| C4-C3-C6 | 115.5 |
| C4-C3-C12 | 110.6 |
| C6-C3-C12 | 98.9 |
| C3-C4-N5 | 179.3 |
| C3-C6-N7 | 142.0 |
| C3-C6-C10 | 108.5 |
| N7-C6-C10 | 109.2 |
| C6-N7-N8 | 101.4 |
| N7-N8-N9 | 118.0 |
| N8-N9-C10 | 100.4 |